Computed bond dissociation enthalpies of CP(C)CSSCS(C)(=O)=O (isolated molecules, 298.15 K, from a machine-learned potential, ±2 kJ/mol)

| bond | radicals formed | bond dissociation enthalpy (kJ/mol) |
| --- | --- | --- |
| C-P | [CH3] + C[P]CSSCS(C)(=O)=O | 312.6 |
| C-P | C[P]C + [CH2]SSCS(C)(=O)=O | 293.0 |
| C-S | [CH2]P(C)C + CS(=O)(=O)CS[S] | 244.0 |
| S-S | CP(C)C[S] + CS(=O)(=O)C[S] | 281.4 |
| C-S | CP(C)CS[S] + [CH2]S(C)(=O)=O | 258.4 |
| C-S | [CH2]SSCP(C)C + C[S](=O)=O | 278.4 |
| C-S | CP(C)CSSC[S](=O)=O + [CH3] | 306.6 |
| C-H | [CH2]P(C)CSSCS(C)(=O)=O + [H] | 409.4 |
| C-H | CP(C)[CH]SSCS(C)(=O)=O + [H] | 386.5 |
| C-H | CP(C)CSS[CH]S(C)(=O)=O + [H] | 401.7 |
| C-H | [CH2]S(=O)(=O)CSSCP(C)C + [H] | 438.1 |